## Computed bond dissociation enthalpy by substituent (isolated molecules, 298.15 K, ±0.02 eV)

| substituent | molecule | product | bond dissociation enthalpy (eV) |
| --- | --- | --- | --- |
| tert-butyl | CC(C)(C)CC(=N)N | CC(C)(C)C[C]=N + [NH2] | 4.154 |
| silyl | N=C(N)C[SiH3] | N=[C]C[SiH3] + [NH2] | 4.158 |
| cyanomethyl | N#CCCC(=N)N | N#CCC[C]=N + [NH2] | 4.196 |
| 2-hydroxyethyl | N=C(N)CCCO | N=[C]CCCO + [NH2] | 4.206 |
| 4-nitrophenyl | N=C(N)Cc1ccc([N+](=O)[O-])cc1 | N=[C]Cc1ccc([N+](=O)[O-])cc1 + [NH2] | 4.220 |
| 2-oxopropyl | CC(=O)CCC(=N)N | CC(=O)CC[C]=N + [NH2] | 4.223 |
| difluoromethyl | N=C(N)CC(F)F | N=[C]CC(F)F + [NH2] | 4.233 |
| 4-(trifluoromethyl)phenyl | N=C(N)Cc1ccc(C(F)(F)F)cc1 | N=[C]Cc1ccc(C(F)(F)F)cc1 + [NH2] | 4.239 |
| 4-chlorophenyl | N=C(N)Cc1ccc(Cl)cc1 | N=[C]Cc1ccc(Cl)cc1 + [NH2] | 4.244 |
| carboxymethyl | N=C(N)CCC(=O)O | N=[C]CCC(=O)O + [NH2] | 4.251 |
| 4-methylphenyl | Cc1ccc(CC(=N)N)cc1 | Cc1ccc(C[C]=N)cc1 + [NH2] | 4.256 |
| oxiranyl | N=C(N)CC1CO1 | N=[C]CC1CO1 + [NH2] | 4.262 |
| 2-furyl | N=C(N)Cc1ccco1 | N=[C]Cc1ccco1 + [NH2] | 4.270 |
| methylthio | CSCC(=N)N | CSC[C]=N + [NH2] | 4.288 |
| cyano | N#CCC(=N)N | N#CC[C]=N + [NH2] | 4.289 |
| bromo | N=C(N)CBr | N=[C]CBr + [NH2] | 4.295 |
| nitro | N=C(N)C[N+](=O)[O-] | N=[C]C[N+](=O)[O-] + [NH2] | 4.303 |
| phenoxy | N=C(N)COc1ccccc1 | N=[C]COc1ccccc1 + [NH2] | 4.316 |
| methoxycarbonyl | COC(=O)CC(=N)N | COC(=O)C[C]=N + [NH2] | 4.322 |
| cyclopropyl | N=C(N)CC1CC1 | N=[C]CC1CC1 + [NH2] | 4.386 |

| substituent | molecule | product | bond dissociation enthalpy (eV) |
| --- | --- | --- | --- |
| hydroxy | CC(C)(C)CCCCCO | CC(C)(C)CC[CH]CCO + [H] | 4.262 |
| amino | CC(C)(C)CCCCCN | CC(C)(C)CC[CH]CCN + [H] | 4.266 |
| mercapto | CC(C)(C)CCCCCS | CC(C)(C)CC[CH]CCS + [H] | 4.279 |
| ethyl | CCCCCCCC(C)(C)C | CCCC[CH]CCC(C)(C)C + [H] | 4.280 |
| acetyl | CC(=O)CCCCCC(C)(C)C | CC(=O)CC[CH]CCC(C)(C)C + [H] | 4.284 |
| methylsulfonyl | CC(C)(C)CCCCCS(C)(=O)=O | CC(C)(C)CC[CH]CCS(C)(=O)=O + [H] | 4.284 |
| hydroxymethyl | CC(C)(C)CCCCCCO | CC(C)(C)CC[CH]CCCO + [H] | 4.291 |
| H | CCCCCC(C)(C)C | CC[CH]CCC(C)(C)C + [H] | 4.291 |
| vinyl | C=CCCCCCC(C)(C)C | C=CCC[CH]CCC(C)(C)C + [H] | 4.292 |
| isopropyl | CC(C)CCCCCC(C)(C)C | CC(C)CC[CH]CCC(C)(C)C + [H] | 4.292 |
| dimethylamino | CN(C)CCCCCC(C)(C)C | CN(C)CC[CH]CCC(C)(C)C + [H] | 4.293 |
| acetamido | CC(=O)NCCCCCC(C)(C)C | CC(=O)NCC[CH]CCC(C)(C)C + [H] | 4.293 |
| methylthio | CSCCCCCC(C)(C)C | CSCC[CH]CCC(C)(C)C + [H] | 4.296 |
| ethynyl | C#CCCCCCC(C)(C)C | C#CCC[CH]CCC(C)(C)C + [H] | 4.299 |
| trifluoromethyl | CC(C)(C)CCCCCC(F)(F)F | CC(C)(C)CC[CH]CCC(F)(F)F + [H] | 4.302 |
| chloro | CC(C)(C)CCCCCCl | CC(C)(C)CC[CH]CCCl + [H] | 4.304 |
| methoxy | COCCCCCC(C)(C)C | COCC[CH]CCC(C)(C)C + [H] | 4.306 |
| bromo | CC(C)(C)CCCCCBr | CC(C)(C)CC[CH]CCBr + [H] | 4.307 |
| methoxycarbonyl | COC(=O)CCCCCC(C)(C)C | COC(=O)CC[CH]CCC(C)(C)C + [H] | 4.310 |
| nitro | CC(C)(C)CCCCC[N+](=O)[O-] | CC(C)(C)CC[CH]CC[N+](=O)[O-] + [H] | 4.312 |